## Computed electron affinities of radicals (gas phase, 298.15 K, from a machine-learned potential, ±0.5 kcal/mol)

| radical | anion | electron affinity (kcal/mol) |
| --- | --- | --- |
| [O]Cc1cc(C2CC2)ccn1 | [O-]Cc1cc(C2CC2)ccn1 | 50.2 |
| [NH]CC1COC(C(=O)OO)C1 | [NH-]CC1COC(C(=O)OO)C1 | 30.1 |
| NCC1CO[C](C(=O)OO)C1 | NCC1CO[C-](C(=O)OO)C1 | 35.7 |
| NCC1COC(C(=O)O[O])C1 | NCC1COC(C(=O)O[O-])C1 | 55.3 |
| COC(=O)[C](NC(=O)c1ccccc1)N(C)C | COC(=O)[C-](NC(=O)c1ccccc1)N(C)C | 33.5 |
| COC(=O)C([N]C(=O)c1ccccc1)N(C)C | COC(=O)C([N-]C(=O)c1ccccc1)N(C)C | 75.4 |